**Computed conformers of CC(C)(C)/C(=N/[C@]1(N)C[C@]1(F)CCO)c1[nH]c(Br)nc1C(=O)O (gas phase, atoms numbered as in the SMILES, hydrogens last, ±0.1 kcal/mol)**

{"conformer": "1", "shape": "C1-C2-C5-N6 -52°; C5-N6-C7-N8 -82°; N6-C7-N8-H33 -178°; C9-C10-C12-C13 71°; C10-C12-C13-O14 -175°; hydrogen bond N16-H···N8 1.92 Å; hydrogen bond O23-H···N19 2.05 Å", "energy_above_the_lowest_kcal_per_mol": 0.00}
{"conformer": "2", "shape": "C1-C2-C5-N6 -59°; C5-N6-C7-N8 88°; N6-C7-N8-H33 52°; C9-C10-C12-C13 84°; C10-C12-C13-O14 -64°; hydrogen bond N16-H···N8 2.06 Å", "energy_above_the_lowest_kcal_per_mol": 1.01}
{"conformer": "3", "shape": "C1-C2-C5-N6 -171°; C5-N6-C7-N8 -80°; N6-C7-N8-H33 179°; C9-C10-C12-C13 171°; C10-C12-C13-O14 -85°; hydrogen bond N16-H···N8 1.90 Å; hydrogen bond O23-H···N19 2.07 Å", "energy_above_the_lowest_kcal_per_mol": 1.72}
{"conformer": "4", "shape": "C1-C2-C5-N6 -56°; C5-N6-C7-N8 -82°; N6-C7-N8-H33 -61°; C9-C10-C12-C13 69°; C10-C12-C13-O14 71°; hydrogen bond N16-H···N8 1.97 Å", "energy_above_the_lowest_kcal_per_mol": 1.74}
{"conformer": "5", "shape": "C1-C2-C5-N6 61°; C5-N6-C7-N8 -79°; N6-C7-N8-H33 -63°; C9-C10-C12-C13 -25°; C10-C12-C13-O14 74°; hydrogen bond N16-H···N8 1.91 Å", "energy_above_the_lowest_kcal_per_mol": 3.13}